**Enthalpies of homolysis, computed (isolated molecules, 298.15 K, ±2 kJ/mol)**

N#CN1CCC(F)CC1

bond: radicals formed, enthalpy of homolysis (kJ/mol)
C-N: [C]#N + FC1CC[N]CC1, 463.8
C-F: N#CN1CC[CH]CC1 + [F], 481.1
C-H: N#CN1[CH]CC(F)CC1 + [H], 400.5
C-H: N#CN1C[CH]C(F)CC1 + [H], 426.9
C-H: N#CN1CC[C](F)CC1 + [H], 416.1

N#CN1CCC(O)CC1

C-N: [C]#N + OC1CC[N]CC1, 464.4
C-O: N#CN1CC[CH]CC1 + [OH], 400.0
C-H: N#CN1[CH]CC(O)CC1 + [H], 400.4
C-H: N#CN1C[CH]C(O)CC1 + [H], 424.0
C-H: N#CN1CC[C](O)CC1 + [H], 395.7
O-H: N#CN1CCC([O])CC1 + [H], 446.2

N#CN1CCC(S)CC1

C-N: [C]#N + SC1CC[N]CC1, 463.8
C-S: N#CN1CC[CH]CC1 + [SH], 311.1
C-H: N#CN1[CH]CC(S)CC1 + [H], 396.2
C-H: N#CN1C[CH]C(S)CC1 + [H], 420.1
C-H: N#CN1CC[C](S)CC1 + [H], 391.4
S-H: N#CN1CCC([S])CC1 + [H], 368.0

N#CN1CCCCC1

C-N: [C]#N + C1CC[N]CC1, 465.7
C-H: N#CN1[CH]CCCC1 + [H], 396.2
C-H: N#CN1C[CH]CCC1 + [H], 421.0
C-H: N#CN1CC[CH]CC1 + [H], 415.8